Geometry, calculated (isolated molecules, Å, at the energy minimum)

19
C8H6ClN3O
C -0.6045 0.2658 0.4970
H -0.2992 2.6638 -2.4281
O 1.9502 0.5617 -3.1339
C 0.4958 0.6057 -1.2890
N -0.4758 1.1237 -0.5804
C -0.4542 -1.7119 2.4077
C 0.4304 -1.7959 1.3495
H 1.1452 -2.6016 1.2805
H -2.0577 -0.6811 3.3904
N 0.4465 2.2720 -2.9749
C -1.4835 0.3175 1.5813
C -1.4001 -0.6794 2.5345
C 1.0419 1.1396 -2.5610
N 1.0209 -0.5328 -0.7605
H 0.7478 2.6997 -3.8297
H 1.7720 -1.0487 -1.1858
H -2.2054 1.1159 1.6677
Cl -0.4010 -2.9320 3.6361
C 0.3308 -0.7820 0.3987
SMILES: NC(=O)c1nc2ccc(Cl)cc2[nH]1

31
C12H13N5O
O 0.9868 2.3944 -0.4182
H -4.8540 2.5987 -0.9255
C 3.2436 -0.3208 0.0947
H 5.2575 0.4995 -0.0005
H -0.3586 -2.1835 1.2353
N 4.4059 -2.7165 0.5448
C 4.6422 -0.3774 0.1387
H -4.0129 3.2823 0.4616
N 2.6071 0.8660 -0.1303
C -0.9884 -2.2216 0.3443
H 6.2347 -1.7850 0.4255
H 3.1870 1.6790 -0.2570
H -4.8996 0.2734 -0.1075
C -3.8708 2.7708 -0.4912
H 0.7917 -0.7017 0.1067
N 0.3657 0.2055 -0.0558
C -3.1327 1.4758 -0.2958
H -1.1885 2.3784 -0.4448
H -1.6914 -3.0413 0.4694
C -3.1168 -0.9004 0.1088
H -3.6586 -1.8253 0.2587
C -3.8177 0.2826 -0.0976
H -3.3174 3.4415 -1.1458
N 3.1084 -2.5981 0.4920
C 1.2362 1.2242 -0.2145
N 2.5176 -1.4276 0.2713
C -1.7384 1.4653 -0.2870
H -0.3373 -2.4665 -0.4971
C 5.1695 -1.6159 0.3696
C -1.7284 -0.9325 0.1244
C -1.0425 0.2768 -0.0771
SMILES: Cc1ccc(C)c(NC(=O)Nc2ccnnn2)c1

27
C9H11N3O4
C 0.0285 2.2164 -2.3857
O -1.3225 3.5587 -3.6744
O 0.7369 3.2917 -4.2897
H -0.9648 -0.0807 2.1070
H -1.9888 2.3712 -1.7104
C 0.4684 0.5664 -0.1970
H -2.9391 -2.3874 0.6722
C 0.3087 -1.6640 2.7835
C 1.5097 0.8618 -1.0925
C -0.3170 -0.8330 1.6576
H 1.8502 -2.9958 2.9720
C -0.8002 1.1144 -0.4302
H 2.4899 0.4389 -0.9193
H 2.0882 1.9087 -2.8766
N 0.7356 -0.2203 0.9024
C 1.2955 1.6797 -2.1821
H -1.6237 0.9045 0.2369
H 0.7933 -0.9729 3.4713
C -1.0178 1.9414 -1.5218
C -1.1828 -1.7609 0.8122
O -0.7775 -2.4668 -0.0715
H 1.5475 -0.8175 0.8343
H -0.4937 -2.1749 3.3240
O -2.4671 -1.7447 1.2180
H 0.9167 -3.2718 1.6592
N 1.3289 -2.5476 2.2333
N -0.2027 3.0844 -3.5326
SMILES: NC[C@@H](Nc1ccc([N+](=O)[O-])cc1)C(=O)O

39
C12H17N5O4S
H 1.9785 2.3597 -0.4580
H 2.4277 -1.4343 0.3343
S -3.7537 1.9823 0.4861
H 0.2189 2.4964 -0.6700
H 2.7371 1.6098 -3.8862
H 1.7398 -2.6929 1.3468
O -1.6746 -0.7399 -1.4474
H -0.4300 -3.8583 1.0113
H 2.1396 1.2896 2.9253
H 3.0975 -1.0318 2.6661
C 0.5916 1.3400 -3.3349
H 1.4190 -1.0589 3.1956
C 0.2178 0.2621 0.4159
O -1.1579 -1.1714 2.4893
C 2.0606 1.2016 -3.1503
C -0.7527 -1.8026 1.5333
H 2.3986 0.3192 -2.6255
C 1.9405 0.6792 2.0470
H -1.8579 -3.1263 0.3047
O -1.1655 0.7096 0.2330
C 1.1141 1.9712 -0.9943
O 0.9752 0.5661 -0.6897
N 0.6060 1.0391 1.5601
N 1.3073 2.1919 -2.3929
H 0.1766 -1.7219 -0.3835
C 1.7065 -1.6237 1.1310
C -1.2594 -3.1814 1.2160
N -5.2602 2.0672 -0.2235
N -4.2463 0.5360 -1.4917
H 2.6671 0.9612 1.2826
C -3.2863 0.8145 -0.6461
N -5.3511 1.2659 -1.2240
H 0.2080 1.8522 -4.2044
C -1.9494 0.1501 -0.6939
C 0.3073 -1.2591 0.5915
C 2.0752 -0.8047 2.3608
H -0.0223 0.5447 -2.9346
H -0.0787 0.8550 2.2856
H -1.8644 -3.5574 2.0346
SMILES: CC(=O)[C@@H]1CCCN[C@]1(OCN1CC1)OC(=O)c1nnns1

34
C14H18N2
H 1.6287 -2.6389 -2.1006
C -0.7980 -0.8125 0.6649
N -2.4991 -1.8997 -1.2892
H -1.4941 -1.5973 0.9413
H -0.5657 -0.4304 2.6753
H 3.0874 4.0610 1.9760
C -1.0844 -1.8851 -1.5621
H -3.5158 -0.2063 -0.5286
H 1.8735 3.6285 -0.1388
H -1.6910 1.2736 -0.8025
H -1.2977 0.6379 -2.4072
H 1.1641 0.6683 3.7397
C 0.6433 1.0416 1.6931
C 0.8551 1.9019 0.6084
C 2.4098 3.2226 1.8995
C -1.5802 0.3644 -1.3888
H 1.5806 -0.2927 -0.4903
C 0.9027 -0.7766 -1.1868
H 1.6900 -2.6701 -0.3436
C -0.5779 -0.6463 -0.8202
H -3.0053 -2.4662 -1.9543
N -0.2358 -2.9862 -1.1644
H 2.7222 2.5667 3.9205
C 1.1038 -2.3353 -1.1965
H 1.0844 -0.3657 -2.1813
C -2.8983 -0.4656 -1.3878
C 2.2037 2.3843 2.9897
C 1.7283 2.9777 0.7122
H 0.3312 1.7405 -0.3200
H -0.8731 -1.7123 -2.6306
H -3.4795 -0.2680 -2.2894
H -0.4637 -3.2215 -0.2047
C -0.2753 -0.1060 1.6813
C 1.3262 1.3135 2.8857
SMILES: C(=C/[C@]12CCN[C@@H]1NCC2)/c1ccccc1

34
C14H18N2
C -1.5250 -1.0263 1.7133
H 0.2131 -3.1641 1.3551
H -0.5373 0.0835 3.1530
C 2.1213 -2.2851 1.7347
H -1.9966 3.3374 0.1303
H -1.4668 -0.4782 -0.3707
C 0.9793 -2.6239 0.7983
H -1.4447 -1.9483 2.3010
H 2.2399 -0.6574 2.9993
H -2.5468 -0.6585 1.7916
H -2.4824 4.3123 -2.0956
C 0.9756 0.2336 -1.7182
C -1.7911 3.4866 -2.0014
H 1.6512 0.2505 -2.5677
H 3.0013 -1.9666 1.1614
H 2.4132 -3.1164 2.3751
C 1.1707 -0.7950 -0.8735
C -1.0942 -1.2710 0.2727
H 1.2759 -3.2291 -0.0569
H -1.4454 -2.2247 -0.1198
H 0.2361 1.5258 -3.8727
H 1.2810 0.5493 1.3601
H 2.0029 -1.4380 -1.1455
C -0.2632 1.9173 -2.9955
C -1.1565 2.9713 -3.1267
C 0.0048 1.3387 -1.7475
H -0.4494 1.4751 0.3644
N 1.5338 -1.2028 2.5252
H -1.3518 3.3927 -4.1028
C 0.4399 -1.2439 0.3667
C -1.5186 2.9378 -0.7534
C -0.6302 1.8761 -0.6222
C 0.7362 -0.3613 1.6223
N -0.5761 0.0028 2.1455
SMILES: C(=C/[C@]12CCN[C@H]1NCC2)/c1ccccc1